Electron affinities of radicals, computed (gas phase, 298.15 K, from a machine-learned potential, ±3 kJ/mol):

{"radical": "CS(=O)(=O)[C]1CCC(C(N)=O)C(CO)C1", "anion": "CS(=O)(=O)[C-]1CCC(C(N)=O)C(CO)C1", "electron_affinity_kj_per_mol": 197.8}
{"radical": "CS(=O)(=O)C1CC[C](C(N)=O)C(CO)C1", "anion": "CS(=O)(=O)C1CC[C-](C(N)=O)C(CO)C1", "electron_affinity_kj_per_mol": 220.7}
{"radical": "CS(=O)(=O)C1CCC(C([NH])=O)C(CO)C1", "anion": "CS(=O)(=O)C1CCC(C([NH-])=O)C(CO)C1", "electron_affinity_kj_per_mol": 346.4}
{"radical": "O=C1[CH]CCCC1[N+](=O)[O-]", "anion": "O=C1[CH-]CCCC1[N+](=O)[O-]", "electron_affinity_kj_per_mol": 218.0}
{"radical": "[NH]C(CC1CCC1)c1ccc(F)cc1", "anion": "[NH-]C(CC1CCC1)c1ccc(F)cc1", "electron_affinity_kj_per_mol": 128.5}
{"radical": "CN(C)C12CCCCCC1(N(C)c1ncsc1[NH])NCCC2", "anion": "CN(C)C12CCCCCC1(N(C)c1ncsc1[NH-])NCCC2", "electron_affinity_kj_per_mol": 177.4}
{"radical": "CN(C)C12CCCCCC1(N(C)c1ncsc1N)[N]CCC2", "anion": "CN(C)C12CCCCCC1(N(C)c1ncsc1N)[N-]CCC2", "electron_affinity_kj_per_mol": 135.7}
{"radical": "O=C([N]Cc1ccccc1)c1cccc(S)c1", "anion": "O=C([N-]Cc1ccccc1)c1cccc(S)c1", "electron_affinity_kj_per_mol": 311.2}
{"radical": "O=C(NCc1ccccc1)c1cccc([S])c1", "anion": "O=C(NCc1ccccc1)c1cccc([S-])c1", "electron_affinity_kj_per_mol": 257.8}